**Reaction enthalpies from bond strengths (computed, isolated molecules, 298.15 K, bond dissociation enthalpies in kJ/mol, machine-learned potential, ±2 kJ/mol)**

C#Cc1ccncc1C1CC1 + ClCl -> C#Cc1ccnc(Cl)c1C1CC1 + Cl: ΔH -123.2 kJ/mol
  broken: C-H in C#Cc1ccncc1C1CC1 441.5, Cl-Cl in ClCl 242.0
  formed: C-Cl in C#Cc1ccnc(Cl)c1C1CC1 375.6, H-Cl in Cl 431.1